Calculated positions (Å), a molecule relaxed and distorted. Atoms in the order of the SMILES, hydrogens last

CP(C)C[C@@H](C=O)Oc1ccccc1

6.661 eV higher:
| atom | x (Å) | y (Å) | z (Å) |
| --- | --- | --- | --- |
| C1 | 0.423 | 2.771 | 0.908 |
| P2 | -0.656 | 2.655 | -0.473 |
| C3 | -0.113 | 4.102 | -1.410 |
| C4 | 0.260 | 1.357 | -1.491 |
| C5 | -0.350 | -0.033 | -1.148 |
| C6 | 0.455 | -0.928 | -2.268 |
| O7 | 0.149 | -1.292 | -3.156 |
| O8 | 0.306 | -0.331 | 0.139 |
| C9 | 0.023 | -1.536 | 0.751 |
| C10 | -1.098 | -2.436 | 0.132 |
| C11 | -1.245 | -3.571 | 0.808 |
| C12 | -0.707 | -3.769 | 2.093 |
| C13 | 0.258 | -2.863 | 2.736 |
| C14 | 0.471 | -1.823 | 2.009 |
| H15 | 0.445 | 1.971 | 1.617 |
| H16 | 0.197 | 3.636 | 1.557 |
| H17 | 1.543 | 2.861 | 0.698 |
| H18 | -0.581 | 4.238 | -2.303 |
| H19 | 0.981 | 4.249 | -1.504 |
| H20 | -0.341 | 5.116 | -1.049 |
| H21 | -0.052 | 1.563 | -2.456 |
| H22 | 1.397 | 1.502 | -1.549 |
| H23 | -1.227 | -0.120 | -1.248 |
| H24 | 1.421 | -1.295 | -1.770 |
| H25 | -1.388 | -2.159 | -0.871 |
| H26 | -1.908 | -4.316 | 0.429 |
| H27 | -0.878 | -4.609 | 2.629 |
| H28 | 0.461 | -3.093 | 3.695 |
| H29 | 1.084 | -0.968 | 2.417 |

Relaxed:
| atom | x (Å) | y (Å) | z (Å) |
| --- | --- | --- | --- |
| C1 | 0.516 | 2.743 | 0.976 |
| P2 | -0.615 | 2.641 | -0.466 |
| C3 | -0.036 | 4.129 | -1.375 |
| C4 | 0.250 | 1.377 | -1.507 |
| C5 | -0.143 | -0.051 | -1.165 |
| C6 | 0.549 | -0.995 | -2.132 |
| O7 | 0.121 | -1.245 | -3.230 |
| O8 | 0.291 | -0.303 | 0.159 |
| C9 | -0.081 | -1.491 | 0.730 |
| C10 | -0.923 | -2.421 | 0.131 |
| C11 | -1.232 | -3.597 | 0.816 |
| C12 | -0.713 | -3.845 | 2.077 |
| C13 | 0.129 | -2.904 | 2.666 |
| C14 | 0.445 | -1.731 | 2.000 |
| H15 | 0.396 | 1.860 | 1.598 |
| H16 | 0.249 | 3.623 | 1.563 |
| H17 | 1.559 | 2.826 | 0.667 |
| H18 | -0.517 | 4.177 | -2.351 |
| H19 | 1.047 | 4.129 | -1.510 |
| H20 | -0.318 | 5.020 | -0.817 |
| H21 | -0.046 | 1.558 | -2.543 |
| H22 | 1.335 | 1.493 | -1.439 |
| H23 | -1.226 | -0.167 | -1.256 |
| H24 | 1.508 | -1.408 | -1.768 |
| H25 | -1.344 | -2.257 | -0.849 |
| H26 | -1.886 | -4.319 | 0.346 |
| H27 | -0.959 | -4.760 | 2.597 |
| H28 | 0.541 | -3.083 | 3.649 |
| H29 | 1.100 | -0.993 | 2.438 |